Calculated reaction energies (isolated molecules, 298.15 K, ±0.8 kcal/mol):

| reaction | type | ΔH (kcal/mol) | Gibbs energy of reaction (kcal/mol) | log10 K |
| --- | --- | --- | --- | --- |
| CC(=O)CNc1cccc(C(C)(C)C)c1 + CO -> COC(C)(O)CNc1cccc(C(C)(C)C)c1 | addition of methanol to the carbonyl group | -8.4 | 5.6 | -4.1 |
| CC(=O)CNc1cccc(C(C)(C)C)c1 + C -> CC + CC(=O)CNc1cccc(C(C)C)c1 | exchange of groups with methane | 3.7 | 2.1 | -1.5 |
| CC(=O)CNc1cccc(C(C)=O)c1 + ClCl -> CC(=O)CNc1cc(C(C)=O)ccc1Cl + Cl | chlorination of the aromatic ring | -30.2 | -29.8 | 21.8 |
| CC(=O)CNc1cccc(C(C)=O)c1 + C#N -> CC(=O)c1cccc(NCC(C)(O)C#N)c1 | addition of hydrogen cyanide to the carbonyl group | -10.7 | 1.6 | -1.1 |
| CC(=O)CNc1cccc(C(C)C)c1 + ClCl -> CC(C)c1cccc(NCC(=O)CCl)c1 + Cl | chlorination of a saturated carbon | -24.5 | -23.0 | 16.8 |
| CC(=O)CNc1cccc(C(C)C)c1 + O[N+](=O)[O-] -> CC(=O)CNc1cc(C(C)C)ccc1[N+](=O)[O-] + O | nitration of the aromatic ring with nitric acid | -32.2 | -30.2 | 22.1 |
| CC(=O)CNc1cccc(C=O)c1 + C#N -> CC(=O)CNc1cccc(C(O)C#N)c1 | addition of hydrogen cyanide to the carbonyl group | -8.3 | 2.5 | -1.8 |
| CC(=O)CNc1cccc(C=O)c1 + NO -> CC(CNc1cccc(C=O)c1)=NO + O | oxime formation | -9.8 | -8.1 | 5.9 |
| CC(=O)CNc1cccc(Cc2ccccc2)c1 + ClCl -> CC(=O)CNc1cccc(Cc2cccc(Cl)c2)c1 + Cl | chlorination of the aromatic ring | -29.3 | -28.4 | 20.8 |
| CC(=O)CNc1cccc(Cc2ccccc2)c1 + ClCl -> O=C(CCl)CNc1cccc(Cc2ccccc2)c1 + Cl | chlorination of a saturated carbon | -24.0 | -22.4 | 16.4 |
| CC(=O)CNc1cccc(Cl)c1 + C -> CC + O=CCNc1cccc(Cl)c1 | exchange of groups with methane | 10.7 | 10.2 | -7.5 |
| CC(=O)CNc1cccc(Cl)c1 + ClCl -> CC(=O)CNc1cc(Cl)ccc1Cl + Cl | chlorination of the aromatic ring | -29.7 | -29.3 | 21.4 |